**Calculated enthalpies of homolysis (gas phase, 298.15 K, some bonds left out, ±0.02 eV)**

CN1CC(F)CC1=O:

bond  radicals formed                          enthalpy of homolysis (eV)
C-F   CN1C[CH]CC1=O + fluorine atom ([F])      4.865
C-H   CN1C[C](F)CC1=O + hydrogen atom ([H])    4.340
C-H   CN1CC(F)[CH]C1=O + hydrogen atom ([H])   4.239
C-N   methyl radical ([CH3]) + O=C1CC(F)C[N]1  4.098
C-H   [CH2]N1CC(F)CC1=O + hydrogen atom ([H])  4.049
C-H   CN1[CH]C(F)CC1=O + hydrogen atom ([H])   3.966

Cc1ccc(CC(=O)N(C)CF)cc1:

bond  radicals formed                                    enthalpy of homolysis (eV)
C-H   Cc1c[c]c(CC(=O)N(C)CF)cc1 + hydrogen atom ([H])    4.880
C-H   Cc1[c]cc(CC(=O)N(C)CF)cc1 + hydrogen atom ([H])    4.875
C-F   [CH2]N(C)C(=O)Cc1ccc(C)cc1 + fluorine atom ([F])   4.726
C-C   methyl radical ([CH3]) + CN(CF)C(=O)Cc1cc[c]cc1    4.490
C-C   Cc1cc[c]cc1 + [CH2]C(=O)N(C)CF                     4.338
C-H   Cc1ccc(CC(=O)N(C)[CH]F)cc1 + hydrogen atom ([H])   4.271
C-N   C[N]C(=O)Cc1ccc(C)cc1 + [CH2]F                     4.140
C-H   [CH2]N(CF)C(=O)Cc1ccc(C)cc1 + hydrogen atom ([H])  4.122
C-N   Cc1ccc(C[C]=O)cc1 + C[N]CF                         4.020
C-N   Cc1ccc(CC(=O)[N]CF)cc1 + methyl radical ([CH3])    3.957
C-H   [CH2]c1ccc(CC(=O)N(C)CF)cc1 + hydrogen atom ([H])  3.879
C-H   Cc1ccc([CH]C(=O)N(C)CF)cc1 + hydrogen atom ([H])   3.725
C-C   [CH2]c1ccc(C)cc1 + CN([C]=O)CF                     3.214

Fc1ccc2cccc(Cl)c2c1:

bond  radicals formed                              enthalpy of homolysis (eV)
C-F   fluorine atom ([F]) + Clc1cccc2cc[c]cc12     5.487
C-H   Fc1[c]c2c(Cl)cccc2cc1 + hydrogen atom ([H])  5.048
C-H   Fc1[c]cc2cccc(Cl)c2c1 + hydrogen atom ([H])  5.003
C-H   Fc1ccc2cc[c]c(Cl)c2c1 + hydrogen atom ([H])  4.964
C-H   Fc1ccc2[c]ccc(Cl)c2c1 + hydrogen atom ([H])  4.932
C-H   Fc1c[c]c2cccc(Cl)c2c1 + hydrogen atom ([H])  4.928
C-H   Fc1ccc2c[c]cc(Cl)c2c1 + hydrogen atom ([H])  4.914
C-Cl  Fc1ccc2ccc[c]c2c1 + chlorine atom ([Cl])     4.215

C=COC(C=CC)[Si](C)(C)C:

bond  radicals formed                                    enthalpy of homolysis (eV)
C-H   [CH]=COC(C=CC)[Si](C)(C)C + hydrogen atom ([H])    4.947
C-H   C=[C]OC(C=CC)[Si](C)(C)C + hydrogen atom ([H])     4.730
C-H   C=COC([C]=CC)[Si](C)(C)C + hydrogen atom ([H])     4.699
C-H   C=COC(C=[C]C)[Si](C)(C)C + hydrogen atom ([H])     4.693
C-C   [CH]=CC(OC=C)[Si](C)(C)C + methyl radical ([CH3])  4.408
C-H   [CH2][Si](C)(C)C(C=CC)OC=C + hydrogen atom ([H])   4.396
C-C   C=CO[CH][Si](C)(C)C + [CH]=CC                      4.101
C-Si  C=COC(C=CC)[Si](C)C + methyl radical ([CH3])       4.044
C-O   vinyl radical ([CH]=C) + CC=CC([O])[Si](C)(C)C     3.839
C-H   [CH2]C=CC(OC=C)[Si](C)(C)C + hydrogen atom ([H])   3.740
C-H   C=CO[C](C=CC)[Si](C)(C)C + hydrogen atom ([H])     3.528
C-Si  C=CO[CH]C=CC + C[Si](C)C                           3.105
C-O   C=C[O] + CC=C[CH][Si](C)(C)C                       2.053

Cc1cc(CO)cc(C#N)n1:

bond  radicals formed                               enthalpy of homolysis (eV)
C-C   Cc1cc(CO)c[c]n1 + [C]#N                       5.469
C-H   Cc1[c]c(CO)cc(C#N)n1 + hydrogen atom ([H])    4.915
C-C   methyl radical ([CH3]) + N#Cc1cc(CO)c[c]n1    4.387
C-H   [CH2]c1cc(CO)cc(C#N)n1 + hydrogen atom ([H])  3.962

C#CC1CN1:

bond  radicals formed                    enthalpy of homolysis (eV)
C-H   [C]#CC1CN1 + hydrogen atom ([H])   5.700
C-C   [C]#C + [CH]1CN1                   5.661
C-H   C#CC1[CH]N1 + hydrogen atom ([H])  4.544
C-H   C#C[C]1CN1 + hydrogen atom ([H])   4.246
N-H   C#CC1C[N]1 + hydrogen atom ([H])   4.151

ON=Cn1cccn1:

bond  radicals formed                         enthalpy of homolysis (eV)
C-H   ON=Cn1c[c]cn1 + hydrogen atom ([H])     5.229
C-H   ON=Cn1[c]ccn1 + hydrogen atom ([H])     5.198
C-H   ON=Cn1cc[c]n1 + hydrogen atom ([H])     5.089
C-H   ON=[C]n1cccn1 + hydrogen atom ([H])     4.785
C-N   [CH]=NO + C1=C[N]N=C1                   4.488
O-H   [O]N=Cn1cccn1 + hydrogen atom ([H])     3.734
N-O   hydroxyl radical ([OH]) + [N]=Cn1cccn1  2.763

C=CCCOCOCC:

bond  radicals formed                         enthalpy of homolysis (eV)
C-H   [CH]=CCCOCOCC + hydrogen atom ([H])     4.828
C-H   C=[C]CCOCOCC + hydrogen atom ([H])      4.679
C-H   [CH2]COCOCCC=C + hydrogen atom ([H])    4.436
C-C   vinyl radical ([CH]=C) + [CH2]COCOCC    4.372
C-H   C=CCCO[CH]OCC + hydrogen atom ([H])     4.216
C-H   C=CC[CH]OCOCC + hydrogen atom ([H])     4.171
C-H   C=CCCOCO[CH]C + hydrogen atom ([H])     4.147
C-O   [CH2]OCCC=C + CC[O]                     3.848
C-O   C=CCC[O] + [CH2]OCC                     3.841
C-C   [CH2]OCOCCC=C + methyl radical ([CH3])  3.819
C-H   C=C[CH]COCOCC + hydrogen atom ([H])     3.761
C-O   [CH2]CC=C + CCOC[O]                     3.706
C-O   C=CCCOC[O] + ethyl radical ([CH2]C)     3.692
C-C   allyl radical ([CH2]C=C) + [CH2]OCOCC   3.147